## Reaction enthalpies from bond strengths (calculated, gas phase, 298.15 K, bond dissociation enthalpies in kcal/mol, machine-learned potential, ±0.5 kcal/mol)

CN(C)c1nc(S)cs1 + ClCl -> Cl + CN(CCl)c1nc(S)cs1: ΔH -31.4 kcal/mol
  broken: H-C in CN(C)c1nc(S)cs1 91.7, Cl-Cl in ClCl 57.8
  formed: H-Cl in Cl 103.0, C-Cl in CN(CCl)c1nc(S)cs1 77.9

COc1csc(CO)n1 + [H][H] -> CO + COc1cscn1: ΔH -3.6 kcal/mol
  broken: C-C in COc1csc(CO)n1 100.5, H-H in [H][H] 104.1
  formed: C-H in CO 96.0, C-H in COc1cscn1 112.2

COc1csc(OC)n1 + ClCl -> Cl + COc1csc(OCCl)n1: ΔH -28.3 kcal/mol
  broken: H-C in COc1csc(OC)n1 99.4, Cl-Cl in ClCl 57.8
  formed: H-Cl in Cl 103.0, C-Cl in COc1csc(OCCl)n1 82.5

COc1nc(C)cs1 + Cl -> Cc1csc(OCCl)n1 + [H][H]: ΔH 15.6 kcal/mol
  broken: C-H in COc1nc(C)cs1 99.3, Cl-H in Cl 103.0
  formed: C-Cl in Cc1csc(OCCl)n1 82.6, H-H in [H][H] 104.1